Reaction enthalpies from bond strengths, calculated (gas phase, 298.15 K, bond dissociation enthalpies in kJ/mol, machine-learned potential, ±1.6 kJ/mol)

propyne (C#CC) + hydrogen bromide (Br) → CC#CBr + hydrogen ([H][H]); broken C-H in propyne (C#CC) 558.1, Br-H in hydrogen bromide (Br) 364.7; formed C-Br in CC#CBr 399.8, H-H in hydrogen ([H][H]) 435.4; ΔH 922.8 - 835.2 = 87.6 kJ/mol